Bond dissociation enthalpies of CN=CCC(N)=O (calculated, gas phase, 298.15 K, ±0.4 kcal/mol)

bond: radicals formed | bond dissociation enthalpy (kcal/mol)
- N-H: CN=CCC([NH])=O + [H] | 113.9
- C-N: CN=CC[C]=O + [NH2] | 100.8
- C-H: CN=[C]CC(N)=O + [H] | 97.0
- C-H: [CH2]N=CCC(N)=O + [H] | 89.4
- C-C: [CH]=NC + [CH2]C(N)=O | 88.1
- C-H: CN=C[CH]C(N)=O + [H] | 85.8
- C-C: [CH2]C=NC + N[C]=O | 77.5
- C-N: [CH3] + [N]=CCC(N)=O | 76.8